# Conformers of CC[C@@]1(C[N+](=O)[O-])CSCSCC[C@]1(C)S (calculated, isolated molecules, atoms numbered as in the SMILES, hydrogens last, ±0.4 kJ/mol)

conformer: shape | energy above the lowest (kJ/mol)
- 1: C1-C2-C3-C4 178°; C2-C3-C4-N5 42°; C3-C4-N5-O6 76°; C13-C14-S16-H35 105° | 0.0
- 2: C1-C2-C3-C4 -58°; C2-C3-C4-N5 -58°; C3-C4-N5-O6 66°; C13-C14-S16-H35 -74° | 5.8
- 3: C1-C2-C3-C4 -52°; C2-C3-C4-N5 -57°; C3-C4-N5-O6 -129°; C13-C14-S16-H35 -47° | 6.6
- 4: C1-C2-C3-C4 -168°; C2-C3-C4-N5 -49°; C3-C4-N5-O6 94°; C13-C14-S16-H35 150° | 6.6
- 5: C1-C2-C3-C4 -153°; C2-C3-C4-N5 79°; C3-C4-N5-O6 -39°; C13-C14-S16-H35 173° | 11.7